## Reaction enthalpies from bond strengths, calculated (isolated molecules, 298.15 K, bond dissociation enthalpies in kJ/mol, ±2 kJ/mol)

CCC(Br)C=O + hydrogen chloride (Cl) → chloroethane (CCCl) + O=CCBr; broken C-C in CCC(Br)C=O 341, Cl-H in hydrogen chloride (Cl) 431; formed C-Cl in chloroethane (CCCl) 354, C-H in O=CCBr 379; ΔH 772 - 733 = 39 kJ/mol

CC(=O)OC(=O)CO + hydrogen chloride (Cl) → CC(=O)OC(=O)C(O)Cl + hydrogen ([H][H]); broken C-H in CC(=O)OC(=O)CO 348, Cl-H in hydrogen chloride (Cl) 431; formed C-Cl in CC(=O)OC(=O)C(O)Cl 283, H-H in hydrogen ([H][H]) 435; ΔH 779 - 718 = 61 kJ/mol

CC(C)(C)COC(=O)CC(F)(F)F + ammonia (N) → CC(C)(C)CN + O=C(O)CC(F)(F)F; broken C-O in CC(C)(C)COC(=O)CC(F)(F)F 389, N-H in ammonia (N) 449; formed C-N in CC(C)(C)CN 360, O-H in O=C(O)CC(F)(F)F 466; ΔH 838 - 826 = 12 kJ/mol

C=C(C)CC(N)(O)COC + hydrogen peroxide (OO) → COCO + C=C(C)CC(N)(O)O; broken C-C in C=C(C)CC(N)(O)COC 354, O-O in hydrogen peroxide (OO) 210; formed C-O in COCO 409, C-O in C=C(C)CC(N)(O)O 426; ΔH 564 - 835 = -271 kJ/mol

CC#CCCC#N + hydrogen chloride (Cl) → chloromethane (CCl) + C#CCCC#N; broken C-C in CC#CCCC#N 528, Cl-H in hydrogen chloride (Cl) 431; formed C-Cl in chloromethane (CCl) 350, C-H in C#CCCC#N 560; ΔH 959 - 910 = 49 kJ/mol